## Calculated bond dissociation enthalpy by substituent (gas phase, 298.15 K, ±2 kJ/mol)

| substituent | molecule | product | bond dissociation enthalpy (kJ/mol) |
| --- | --- | --- | --- |
| methoxycarbonyl | COC(=O)C1CCN(S(C)(=O)=O)C1 | COC(=O)C1C[CH]N(S(C)(=O)=O)C1 + [H] | 381.1 |
| nitro | CS(=O)(=O)N1CCC([N+](=O)[O-])C1 | CS(=O)(=O)N1[CH]CC([N+](=O)[O-])C1 + [H] | 382.8 |
| phenyl | CS(=O)(=O)N1CCC(c2ccccc2)C1 | CS(=O)(=O)N1[CH]CC(c2ccccc2)C1 + [H] | 386.0 |
| dimethylamino | CN(C)C1CCN(S(C)(=O)=O)C1 | CN(C)C1C[CH]N(S(C)(=O)=O)C1 + [H] | 386.2 |
| ethynyl | C#CC1CCN(S(C)(=O)=O)C1 | C#CC1C[CH]N(S(C)(=O)=O)C1 + [H] | 386.6 |
| H | CS(=O)(=O)N1CCCC1 | CS(=O)(=O)N1[CH]CCC1 + [H] | 387.3 |
| formyl | CS(=O)(=O)N1CCC(C=O)C1 | CS(=O)(=O)N1[CH]CC(C=O)C1 + [H] | 387.3 |
| vinyl | C=CC1CCN(S(C)(=O)=O)C1 | C=CC1C[CH]N(S(C)(=O)=O)C1 + [H] | 387.5 |
| ethyl | CCC1CCN(S(C)(=O)=O)C1 | CCC1C[CH]N(S(C)(=O)=O)C1 + [H] | 387.7 |
| tert-butyl | CC(C)(C)C1CCN(S(C)(=O)=O)C1 | CC(C)(C)C1C[CH]N(S(C)(=O)=O)C1 + [H] | 387.7 |
| cyclopropyl | CS(=O)(=O)N1CCC(C2CC2)C1 | CS(=O)(=O)N1[CH]CC(C2CC2)C1 + [H] | 387.9 |
| aminomethyl | CS(=O)(=O)N1CCC(CN)C1 | CS(=O)(=O)N1[CH]CC(CN)C1 + [H] | 388.1 |
| amino | CS(=O)(=O)N1CCC(N)C1 | CS(=O)(=O)N1[CH]CC(N)C1 + [H] | 388.1 |
| hydroxymethyl | CS(=O)(=O)N1CCC(CO)C1 | CS(=O)(=O)N1[CH]CC(CO)C1 + [H] | 388.2 |
| isopropyl | CC(C)C1CCN(S(C)(=O)=O)C1 | CC(C)C1C[CH]N(S(C)(=O)=O)C1 + [H] | 388.4 |
| methyl | CC1CCN(S(C)(=O)=O)C1 | CC1C[CH]N(S(C)(=O)=O)C1 + [H] | 388.9 |
| mercapto | CS(=O)(=O)N1CCC(S)C1 | CS(=O)(=O)N1[CH]CC(S)C1 + [H] | 389.0 |
| cyano | CS(=O)(=O)N1CCC(C#N)C1 | CS(=O)(=O)N1[CH]CC(C#N)C1 + [H] | 389.8 |
| acetoxy | CC(=O)OC1CCN(S(C)(=O)=O)C1 | CC(=O)OC1C[CH]N(S(C)(=O)=O)C1 + [H] | 389.9 |
| hydroxy | CS(=O)(=O)N1CCC(O)C1 | CS(=O)(=O)N1[CH]CC(O)C1 + [H] | 390.0 |
| carbamoyl | CS(=O)(=O)N1CCC(C(N)=O)C1 | CS(=O)(=O)N1[CH]CC(C(N)=O)C1 + [H] | 390.0 |
| benzyl | CS(=O)(=O)N1CCC(Cc2ccccc2)C1 | CS(=O)(=O)N1[CH]CC(Cc2ccccc2)C1 + [H] | 390.1 |
| acetamido | CC(=O)NC1CCN(S(C)(=O)=O)C1 | CC(=O)NC1C[CH]N(S(C)(=O)=O)C1 + [H] | 390.3 |
| trifluoromethyl | CS(=O)(=O)N1CCC(C(F)(F)F)C1 | CS(=O)(=O)N1[CH]CC(C(F)(F)F)C1 + [H] | 390.3 |
| fluoro | CS(=O)(=O)N1CCC(F)C1 | CS(=O)(=O)N1[CH]CC(F)C1 + [H] | 390.3 |
| methoxy | COC1CCN(S(C)(=O)=O)C1 | COC1C[CH]N(S(C)(=O)=O)C1 + [H] | 390.8 |
| acetyl | CC(=O)C1CCN(S(C)(=O)=O)C1 | CC(=O)C1C[CH]N(S(C)(=O)=O)C1 + [H] | 391.0 |
| bromo | CS(=O)(=O)N1CCC(Br)C1 | CS(=O)(=O)N1[CH]CC(Br)C1 + [H] | 391.3 |
| chloro | CS(=O)(=O)N1CCC(Cl)C1 | CS(=O)(=O)N1[CH]CC(Cl)C1 + [H] | 391.3 |
| methylthio | CSC1CCN(S(C)(=O)=O)C1 | CSC1C[CH]N(S(C)(=O)=O)C1 + [H] | 392.5 |
| methylsulfonyl | CS(=O)(=O)C1CCN(S(C)(=O)=O)C1 | CS(=O)(=O)C1C[CH]N(S(C)(=O)=O)C1 + [H] | 393.0 |
| carboxy | CS(=O)(=O)N1CCC(C(=O)O)C1 | CS(=O)(=O)N1[CH]CC(C(=O)O)C1 + [H] | 395.1 |

| substituent | molecule | product | bond dissociation enthalpy (kJ/mol) |
| --- | --- | --- | --- |
| methyl | CC#CCOC(=O)OCC | CC#CC[O] + CCO[C]=O | 425.6 |
| ethyl | CC#CCOC(=O)OCCC | CC#CC[O] + CCCO[C]=O | 425.8 |
| silyl | CC#CCOC(=O)OC[SiH3] | CC#CC[O] + O=[C]OC[SiH3] | 426.2 |
| H | CC#CCOC(=O)OC | CC#CC[O] + CO[C]=O | 426.9 |
| formyl | CC#CCOC(=O)OCC=O | CC#CC[O] + O=[C]OCC=O | 433.5 |
| cyano | CC#CCOC(=O)OCC#N | CC#CC[O] + N#CCO[C]=O | 434.1 |

| substituent | molecule | product | bond dissociation enthalpy (kJ/mol) |
| --- | --- | --- | --- |
| phenyl | OCC1CCN(c2ccccc2)CC1 | OCC1C[CH]N(c2ccccc2)CC1 + [H] | 372.0 |
| isopropyl | CC(C)N1CCC(CO)CC1 | CC(C)N1[CH]CC(CO)CC1 + [H] | 380.9 |
| tert-butyl | CC(C)(C)N1CCC(CO)CC1 | CC(C)(C)N1[CH]CC(CO)CC1 + [H] | 382.5 |
| hydroxymethyl | OCC1CCN(CO)CC1 | OCC1C[CH]N(CO)CC1 + [H] | 383.3 |
| vinyl | C=CN1CCC(CO)CC1 | C=CN1[CH]CC(CO)CC1 + [H] | 383.6 |
| H | OCC1CCNCC1 | OCC1C[CH]NCC1 + [H] | 384.2 |
| ethyl | CCN1CCC(CO)CC1 | CCN1[CH]CC(CO)CC1 + [H] | 384.8 |
| methyl | CN1CCC(CO)CC1 | CN1[CH]CC(CO)CC1 + [H] | 385.3 |
| aminomethyl | NCN1CCC(CO)CC1 | NCN1[CH]CC(CO)CC1 + [H] | 385.5 |
| dimethylamino | CN(C)N1CCC(CO)CC1 | CN(C)N1[CH]CC(CO)CC1 + [H] | 385.9 |
| cyclopropyl | OCC1CCN(C2CC2)CC1 | OCC1C[CH]N(C2CC2)CC1 + [H] | 386.6 |
| acetyl | CC(=O)N1CCC(CO)CC1 | CC(=O)N1[CH]CC(CO)CC1 + [H] | 387.5 |
| benzyl | OCC1CCN(Cc2ccccc2)CC1 | OCC1C[CH]N(Cc2ccccc2)CC1 + [H] | 387.8 |
| methylthio | CSN1CCC(CO)CC1 | CSN1[CH]CC(CO)CC1 + [H] | 387.9 |
| amino | NN1CCC(CO)CC1 | NN1[CH]CC(CO)CC1 + [H] | 388.4 |
| acetamido | CC(=O)NN1CCC(CO)CC1 | CC(=O)NN1[CH]CC(CO)CC1 + [H] | 389.8 |
| methoxycarbonyl | COC(=O)N1CCC(CO)CC1 | COC(=O)N1[CH]CC(CO)CC1 + [H] | 390.9 |
| ethynyl | C#CN1CCC(CO)CC1 | C#CN1[CH]CC(CO)CC1 + [H] | 391.3 |
| formyl | O=CN1CCC(CO)CC1 | O=CN1[CH]CC(CO)CC1 + [H] | 391.4 |
| mercapto | OCC1CCN(S)CC1 | OCC1C[CH]N(S)CC1 + [H] | 392.8 |
| nitro | O=[N+]([O-])N1CCC(CO)CC1 | O=[N+]([O-])N1[CH]CC(CO)CC1 + [H] | 393.4 |
| carboxy | O=C(O)N1CCC(CO)CC1 | O=C(O)N1[CH]CC(CO)CC1 + [H] | 393.6 |
| carbamoyl | NC(=O)N1CCC(CO)CC1 | NC(=O)N1[CH]CC(CO)CC1 + [H] | 393.9 |
| methylsulfonyl | CS(=O)(=O)N1CCC(CO)CC1 | CS(=O)(=O)N1[CH]CC(CO)CC1 + [H] | 395.6 |
| cyano | N#CN1CCC(CO)CC1 | N#CN1[CH]CC(CO)CC1 + [H] | 396.8 |
| hydroxy | OCC1CCN(O)CC1 | OCC1C[CH]N(O)CC1 + [H] | 398.3 |
| trifluoromethyl | OCC1CCN(C(F)(F)F)CC1 | OCC1C[CH]N(C(F)(F)F)CC1 + [H] | 398.3 |
| methoxy | CON1CCC(CO)CC1 | CON1[CH]CC(CO)CC1 + [H] | 398.5 |
| acetoxy | CC(=O)ON1CCC(CO)CC1 | CC(=O)ON1[CH]CC(CO)CC1 + [H] | 401.8 |